## Geometry and vibrations of NCS(=O)(=O)NCCl, C2H7ClN2O2S (computed, gas phase, Å, at the energy minimum)

Vibrational wavenumbers, cm⁻¹: 61, 85, 137, 188, 240, 254, 351, 382, 404, 467, 503, 521, 562, 672, 712, 799, 830, 882, 998, 1141, 1152, 1161, 1191, 1242, 1324, 1336, 1379, 1402, 1457, 1459, 1497, 1664, 3074, 3124, 3146, 3199, 3522, 3609, 3618
Zero-point energy: 297.6 kJ/mol
Entropy at 298.15 K (vibrations below 60 cm^-1 counted as 60): 395.9 J/(mol K)
Rotational constants (GHz): 2.176, 1.093, 0.886

15
NCS(=O)(=O)NCCl C2H7ClN2O2S
C 1.6326 -0.8099 0.8573
H -0.0464 -1.8271 0.1394
O -0.7607 -0.7742 -2.0573
N -1.9700 0.6967 0.3602
Cl 0.9854 0.0263 2.3398
H 2.3589 -0.1374 0.4171
H -2.5643 0.1375 -0.2355
N 0.6409 -1.1296 -0.0987
O 1.3012 0.6066 -1.7250
H -1.1356 1.8854 -1.1426
S 0.1317 -0.0373 -1.2214
H -0.1510 1.7156 0.3205
C -0.8355 1.2008 -0.3492
H 2.1057 -1.7108 1.2277
H -1.6928 0.1572 1.1678